# Effects of one substituent, computed (gas phase, 298.15 K, from a machine-learned potential, ±0.02 eV)

## Bond dissociation enthalpy

substituent      molecule                   product                            bond dissociation enthalpy (eV)
phenyl           N#Cc1cccc(NCc2ccccc2)c1    N#Cc1[c]c(NCc2ccccc2)ccc1 + [H]    4.959
methylsulfonyl   CS(=O)(=O)CNc1cccc(C#N)c1  CS(=O)(=O)CNc1[c]c(C#N)ccc1 + [H]  4.932
bromo            N#Cc1cccc(NCBr)c1          N#Cc1[c]c(NCBr)ccc1 + [H]          4.978
vinyl            C=CCNc1cccc(C#N)c1         C=CCNc1[c]c(C#N)ccc1 + [H]         4.962
formyl           N#Cc1cccc(NCC=O)c1         N#Cc1[c]c(NCC=O)ccc1 + [H]         4.967
methoxycarbonyl  COC(=O)CNc1cccc(C#N)c1     COC(=O)CNc1[c]c(C#N)ccc1 + [H]     4.972
ethynyl          C#CCNc1cccc(C#N)c1         C#CCNc1[c]c(C#N)ccc1 + [H]         4.964
mercapto         N#Cc1cccc(NCS)c1           N#Cc1[c]c(NCS)ccc1 + [H]           4.940

substituent                molecule                  product                             bond dissociation enthalpy (eV)
tert-butyl                 CC(CO)C(C)(C)C            [CH2]C(CO)C(C)(C)C + [H]            4.373
difluoromethyl             CC(CO)C(F)F               [CH2]C(CO)C(F)F + [H]               4.447
allyl                      C=CCC(C)CO                [CH2]C(CO)CC=C + [H]                4.408
trifluoromethoxy           CC(CO)OC(F)(F)F           [CH2]C(CO)OC(F)(F)F + [H]           4.477
fluoromethyl               CC(CO)CF                  [CH2]C(CO)CF + [H]                  4.440
4-methylphenyl             Cc1ccc(C(C)CO)cc1         [CH2]C(CO)c1ccc(C)cc1 + [H]         4.397
4-(trifluoromethyl)phenyl  CC(CO)c1ccc(C(F)(F)F)cc1  [CH2]C(CO)c1ccc(C(F)(F)F)cc1 + [H]  4.401
cyanomethyl                CC(CO)CC#N                [CH2]C(CO)CC#N + [H]                4.439

## Deprotonation enthalpy

substituent      molecule                    product                        deprotonation enthalpy (eV)
H                CNC(=O)NCCc1ccccc1          C[N-]C(=O)NCCc1ccccc1          15.518
cyclopropyl      O=C(NCCc1ccccc1)NCC1CC1     O=C([N-]CC1CC1)NCCc1ccccc1     15.433
amino            NCNC(=O)NCCc1ccccc1         NC[N-]C(=O)NCCc1ccccc1         15.358
tert-butyl       CC(C)(C)CNC(=O)NCCc1ccccc1  CC(C)(C)C[N-]C(=O)NCCc1ccccc1  15.383
formyl           O=CCNC(=O)NCCc1ccccc1       O=CC[N-]C(=O)NCCc1ccccc1       15.102
trifluoromethyl  O=C(NCCc1ccccc1)NCC(F)(F)F  O=C([N-]CC(F)(F)F)NCCc1ccccc1  15.014
hydroxymethyl    O=C(NCCO)NCCc1ccccc1        O=C([N-]CCO)NCCc1ccccc1        15.130
acetamido        CC(=O)NCNC(=O)NCCc1ccccc1   CC(=O)NC[N-]C(=O)NCCc1ccccc1   15.157